Vibrations (calculated, isolated molecules, harmonic)

C#CNN([C@H]1Cc2sncc2S1)[C@H](O)OC, C9H11N3O2S2:

Vibrational wavenumbers, cm⁻¹: 33, 48, 61, 77, 87, 120, 157, 180, 188, 199, 203, 247, 275, 316, 363, 380, 408, 442, 455, 480, 497, 511, 532, 575, 597, 623, 651, 658, 675, 681, 759, 797, 809, 891, 901, 955, 982, 995, 1052, 1068, 1102, 1143, 1163, 1166, 1189, 1197, 1220, 1227, 1238, 1283, 1319, 1321, 1330, 1401, 1415, 1436, 1442, 1483, 1487, 1491, 1503, 1522, 1534, 2200, 3032, 3058, 3072, 3108, 3113, 3131, 3164, 3214, 3473, 3479, 3753
Zero-point energy: 5.476 eV
Entropy at 298.15 K (vibrations below 60 cm^-1 counted as 60): 535.9 J/(mol K)
Rotational constants (GHz): 0.778, 0.252, 0.223

C#CN1CC[C@H]2C[C@H](C(=O)N[C@H]3CCN[C@@H]3C)C[C@H](O)[C@H]21, C16H25N3O2:

Vibrational wavenumbers, cm⁻¹: 10, 33, 41, 55, 58, 92, 119, 134, 145, 154, 167, 204, 222, 228, 244, 270, 286, 318, 344, 348, 371, 406, 424, 452, 469, 502, 521, 545, 567, 574, 596, 610, 631, 651, 661, 710, 747, 764, 788, 800, 816, 820, 836, 864, 899, 906, 916, 925, 936, 959, 962, 988, 1000, 1008, 1030, 1038, 1051, 1080, 1092, 1094, 1110, 1123, 1132, 1160, 1166, 1168, 1170, 1193, 1210, 1220, 1223, 1238, 1246, 1255, 1270, 1276, 1283, 1292, 1309, 1314, 1322, 1326, 1346, 1353, 1360, 1376, 1380, 1382, 1386, 1389, 1398, 1407, 1413, 1417, 1446, 1482, 1487, 1492, 1495, 1499, 1505, 1508, 1526, 1541, 1556, 1704, 2184, 2991, 3018, 3019, 3035, 3036, 3038, 3043, 3054, 3058, 3058, 3059, 3078, 3086, 3098, 3101, 3104, 3112, 3114, 3118, 3130, 3134, 3473, 3544, 3602, 3615
Zero-point energy: 10.987 eV
Entropy at 298.15 K (vibrations below 60 cm^-1 counted as 60): 608.9 J/(mol K)
Rotational constants (GHz): 0.884, 0.131, 0.124

C#CN1CC[C@H]2C[C@H](C(=O)N[C@H]3CCN[C@@H]3C)C[C@@H](O)[C@H]21, C16H25N3O2:

Vibrational wavenumbers, cm⁻¹: 11, 28, 33, 50, 60, 65, 99, 124, 141, 145, 175, 184, 203, 225, 236, 261, 278, 294, 314, 348, 370, 408, 417, 443, 458, 471, 502, 517, 519, 530, 553, 583, 604, 624, 665, 691, 713, 760, 782, 792, 797, 821, 849, 861, 888, 892, 913, 916, 944, 958, 969, 998, 1003, 1011, 1048, 1051, 1074, 1077, 1090, 1108, 1117, 1130, 1133, 1160, 1163, 1164, 1189, 1195, 1204, 1211, 1231, 1248, 1254, 1260, 1271, 1292, 1296, 1306, 1313, 1319, 1325, 1333, 1343, 1354, 1362, 1368, 1375, 1379, 1384, 1394, 1401, 1411, 1423, 1428, 1439, 1470, 1483, 1496, 1496, 1499, 1500, 1503, 1524, 1531, 1550, 1734, 2188, 2988, 3001, 3018, 3020, 3037, 3038, 3039, 3042, 3055, 3057, 3059, 3067, 3075, 3086, 3094, 3099, 3102, 3112, 3120, 3123, 3130, 3473, 3503, 3634, 3760
Zero-point energy: 10.962 eV
Entropy at 298.15 K (vibrations below 60 cm^-1 counted as 60): 621.1 J/(mol K)
Rotational constants (GHz): 0.906, 0.122, 0.118

C#CN1CC[C@H]2C[C@@H](C(=O)N[C@H]3CCN[C@H]3C)C[C@H](O)[C@@H]21, C16H25N3O2:

Vibrational wavenumbers, cm⁻¹: 6, 34, 34, 38, 60, 76, 93, 125, 140, 156, 169, 177, 186, 216, 220, 246, 270, 294, 333, 344, 368, 388, 406, 422, 432, 502, 510, 523, 537, 544, 561, 580, 620, 624, 663, 708, 730, 765, 773, 800, 803, 825, 855, 875, 894, 910, 913, 918, 939, 955, 988, 992, 1006, 1009, 1025, 1054, 1071, 1074, 1083, 1105, 1117, 1123, 1130, 1154, 1157, 1165, 1185, 1195, 1211, 1214, 1221, 1231, 1252, 1257, 1267, 1270, 1283, 1285, 1296, 1318, 1327, 1330, 1331, 1350, 1368, 1373, 1380, 1382, 1387, 1388, 1406, 1419, 1424, 1428, 1440, 1445, 1483, 1496, 1500, 1501, 1504, 1504, 1531, 1536, 1541, 1730, 2184, 2942, 2966, 3012, 3013, 3030, 3038, 3043, 3043, 3047, 3051, 3055, 3074, 3085, 3087, 3095, 3096, 3114, 3117, 3126, 3131, 3134, 3472, 3546, 3615, 3790
Zero-point energy: 10.954 eV
Entropy at 298.15 K (vibrations below 60 cm^-1 counted as 60): 622.2 J/(mol K)
Rotational constants (GHz): 0.769, 0.131, 0.124